Conformers, calculated (gas phase, atoms numbered as in the SMILES, hydrogens last, ±0.004 eV)

**NC(=O)[C@H]1C(=O)OC[C@H]1C(F)F**

conformer: shape | ΔE (eV)
1: H13-N1-C2-O3 172°; N1-C2-C4-C5 28°; C8-C9-C10-F11 60°; hydrogen bond N1-H···O6 1.98 Å | 0.000
2: H13-N1-C2-O3 162°; N1-C2-C4-C5 69°; C8-C9-C10-F11 -65° | 0.097

**NC(=O)[C@H]1C(=O)OC[C@@H]1C(F)F**

1: H13-N1-C2-O3 168°; N1-C2-C4-C5 38°; C8-C9-C10-F11 56°; hydrogen bond N1-H···O6 2.04 Å | 0.000
2: H13-N1-C2-O3 6°; N1-C2-C4-C5 48°; C8-C9-C10-F11 -57°; hydrogen bond N1-H···O6 2.13 Å | 0.074
3: H13-N1-C2-O3 7°; N1-C2-C4-C5 54°; C8-C9-C10-F11 -58°; hydrogen bond N1-H···O6 2.22 Å | 0.089
4: H13-N1-C2-O3 8°; N1-C2-C4-C5 56°; C8-C9-C10-F11 67°; hydrogen bond N1-H···O6 2.27 Å | 0.099

**O=C(Cc1ccc([N+](=O)[O-])cc1)/N=C/C1CCC1**

1: O1-C2-C3-C4 -131°; C2-C3-C4-C5 80°; C6-C7-N8-O9 1°; O1-C2-N13-C14 60°; N13-C14-C15-C16 -105° | 0.000
2: O1-C2-C3-C4 -120°; C2-C3-C4-C5 84°; C6-C7-N8-O9 -179°; O1-C2-N13-C14 60°; N13-C14-C15-C16 -123° | 0.014
3: O1-C2-C3-C4 -122°; C2-C3-C4-C5 84°; C6-C7-N8-O9 2°; O1-C2-N13-C14 56°; N13-C14-C15-C16 -125° | 0.016
4: O1-C2-C3-C4 122°; C2-C3-C4-C5 94°; C6-C7-N8-O9 1°; O1-C2-N13-C14 -53°; N13-C14-C15-C16 -107° | 0.017
5: O1-C2-C3-C4 15°; C2-C3-C4-C5 118°; C6-C7-N8-O9 1°; O1-C2-N13-C14 -45°; N13-C14-C15-C16 130° | 0.048

**O=C(Cc1ccc([N+](=O)[O-])cc1)/N=C\C1CCC1**

1: O1-C2-C3-C4 -111°; C2-C3-C4-C5 79°; C6-C7-N8-O9 -1°; O1-C2-N13-C14 74°; N13-C14-C15-C16 127° | 0.000
2: O1-C2-C3-C4 -111°; C2-C3-C4-C5 -97°; C6-C7-N8-O9 180°; O1-C2-N13-C14 76°; N13-C14-C15-C16 -132° | 0.039
3: O1-C2-C3-C4 126°; C2-C3-C4-C5 -101°; C6-C7-N8-O9 177°; O1-C2-N13-C14 -64°; N13-C14-C15-C16 -17° | 0.074
4: O1-C2-C3-C4 -33°; C2-C3-C4-C5 -116°; C6-C7-N8-O9 -179°; O1-C2-N13-C14 66°; N13-C14-C15-C16 29° | 0.094
5: O1-C2-C3-C4 -86°; C2-C3-C4-C5 -96°; C6-C7-N8-O9 -179°; O1-C2-N13-C14 -64°; N13-C14-C15-C16 -28° | 0.123

**[N-]=[N+]=NC1CCCCC1**

1: N2-N3-C4-C5 -62°; N3 on C4 equatorial | 0.000
2: N2-N3-C4-C5 -173°; N3 on C4 equatorial | 0.000
3: N2-N3-C4-C5 -180°; N3 on C4 axial | 0.013
4: N2-N3-C4-C5 -64°; N3 on C4 axial | 0.118
5: N2-N3-C4-C5 63° | 0.277

**COc1nc(OC(C)=O)c[nH]1**

1: C1-O2-C3-N4 0°; N4-C5-O6-C7 -179°; C5-O6-C7-C8 -179° | 0.000
2: C1-O2-C3-N4 3°; N4-C5-O6-C7 -79°; C5-O6-C7-C8 174° | 0.067
3: C1-O2-C3-N4 0°; N4-C5-O6-C7 -69°; C5-O6-C7-C8 -6° | 0.172
4: C1-O2-C3-N4 -180°; N4-C5-O6-C7 -179°; C5-O6-C7-C8 -179° | 0.241